Computed reaction enthalpies from bond strengths (gas phase, 298.15 K, bond dissociation enthalpies in kJ/mol, from a machine-learned potential, ±2 kJ/mol)

CC(C)C(N)C(=O)NCC1CC1 + CCl → C + CC(C)C(N)C(=O)NC(Cl)C1CC1; broken H-C in CC(C)C(N)C(=O)NCC1CC1 381.7, C-Cl in CCl 349.7; formed H-C in C 438.0, C-Cl in CC(C)C(N)C(=O)NC(Cl)C1CC1 324.4; ΔH 731.4 - 762.4 = -31.0 kJ/mol

CC(C)C(N)C(=O)NCF + ClCl → CCl + CC(Cl)C(N)C(=O)NCF; broken C-C in CC(C)C(N)C(=O)NCF 367.6, Cl-Cl in ClCl 242.0; formed C-Cl in CCl 349.7, C-Cl in CC(Cl)C(N)C(=O)NCF 347.8; ΔH 609.6 - 697.5 = -87.9 kJ/mol